Computed conformers of N#C[C@@](N)(Cc1ccco1)C(F)F (gas phase, atoms numbered as in the SMILES, hydrogens last, from a machine-learned potential, ±0.1 kcal/mol)

{"conformer": "1", "shape": "C2-C3-N4-H14 73°; C2-C3-C5-C6 -61°; C3-C5-C6-C7 97°; C2-C3-C11-F12 62°", "delta_e_kcal_per_mol": 0.00}
{"conformer": "2", "shape": "C2-C3-N4-H14 -60°; C2-C3-C5-C6 60°; C3-C5-C6-C7 -93°; C2-C3-C11-F12 180°", "delta_e_kcal_per_mol": 0.98}
{"conformer": "3", "shape": "C2-C3-N4-H14 56°; C2-C3-C5-C6 -68°; C3-C5-C6-C7 86°; C2-C3-C11-F12 177°", "delta_e_kcal_per_mol": 1.04}
{"conformer": "4", "shape": "C2-C3-N4-H14 -57°; C2-C3-C5-C6 66°; C3-C5-C6-C7 100°; C2-C3-C11-F12 -178°", "delta_e_kcal_per_mol": 1.69}
{"conformer": "5", "shape": "C2-C3-N4-H14 62°; C2-C3-C5-C6 175°; C3-C5-C6-C7 92°; C2-C3-C11-F12 62°", "delta_e_kcal_per_mol": 1.73}